## Calculated geometry and vibrations (gas phase, Å, at the energy minimum)

### O=C(/C=C(\O)CCO)CCF, C7H11FO3

Vibrational wavenumbers, cm⁻¹: 27, 48, 82, 94, 134, 143, 160, 247, 270, 313, 379, 428, 442, 466, 521, 585, 702, 742, 787, 815, 868, 897, 956, 973, 982, 1052, 1073, 1084, 1096, 1103, 1156, 1215, 1222, 1228, 1232, 1315, 1343, 1366, 1391, 1407, 1432, 1447, 1469, 1472, 1481, 1521, 1527, 1654, 1694, 3008, 3049, 3055, 3085, 3090, 3107, 3116, 3143, 3174, 3222, 3813
Zero-point energy: 472 kJ/mol
Entropy at 298.15 K (vibrations below 60 cm^-1 counted as 60): 452.6 J/(mol K)
Rotational constants (GHz): 3.861, 0.368, 0.348

22
C7H11FO3
O -0.0332 -1.9634 0.1747
C -0.1225 -1.1343 -0.7430
C 0.1777 0.2635 -0.5437
C 0.5835 0.7230 0.6705
O 0.7136 -0.0860 1.7210
C 0.8911 2.1512 0.9673
C 0.0275 2.6998 2.1050
O 0.4129 2.2146 3.3719
C -0.5568 -1.5764 -2.1157
C -0.8295 -3.0597 -2.1820
F -1.2220 -3.3780 -3.4754
H 0.0826 0.9536 -1.3669
H 0.4623 -0.9939 1.4035
H 0.7352 2.7404 0.0648
H 1.9388 2.2377 1.2616
H 0.1418 3.7809 2.1462
H -1.0264 2.4817 1.9018
H 0.4257 1.2549 3.3216
H 0.2189 -1.3035 -2.8339
H -1.4506 -1.0161 -2.3976
H 0.0591 -3.6403 -1.9463
H -1.6297 -3.3498 -1.5054

### CCO[C@]1(C(F)(F)F)N[C@H](OC)[C@H](Br)N1P(C)C, C9H17BrF3N2O2P

Vibrational wavenumbers, cm⁻¹: 33, 40, 52, 59, 75, 81, 109, 112, 132, 137, 158, 166, 194, 201, 219, 232, 242, 258, 263, 290, 302, 309, 317, 358, 366, 392, 413, 442, 528, 543, 568, 607, 650, 682, 695, 717, 729, 754, 822, 830, 859, 876, 909, 913, 928, 967, 991, 1040, 1055, 1087, 1140, 1148, 1158, 1168, 1186, 1188, 1195, 1203, 1217, 1239, 1252, 1269, 1306, 1312, 1320, 1334, 1350, 1376, 1403, 1410, 1435, 1458, 1461, 1464, 1473, 1477, 1485, 1493, 1502, 1509, 1516, 1531, 2942, 3006, 3025, 3032, 3043, 3050, 3070, 3098, 3109, 3116, 3130, 3132, 3138, 3140, 3141, 3155, 3587
Zero-point energy: 715 kJ/mol
Entropy at 298.15 K (vibrations below 60 cm^-1 counted as 60): 629.7 J/(mol K)
Rotational constants (GHz): 0.369, 0.260, 0.243

35
C9H17BrF3N2O2P
C -2.0877 -1.6133 -3.1024
C -1.5421 -0.7680 -1.9800
O -1.0680 -1.6670 -0.9721
C -0.5937 -1.0694 0.1790
C -0.1842 -2.2815 1.0580
F 0.3744 -1.8534 2.2009
F 0.6809 -3.0973 0.4731
F -1.2636 -2.9937 1.3922
N -1.5674 -0.2650 0.8690
C -0.8938 0.8018 1.5590
O -1.8106 1.8071 1.8269
C -1.2730 2.8179 2.6595
C 0.2413 1.1078 0.5680
Br -0.3934 2.4975 -0.7399
N 0.5206 -0.1493 -0.0051
P 1.9723 -0.6376 -0.8155
C 3.1906 -0.4555 0.5435
C 2.4141 0.8601 -1.7656
H -2.9090 -2.2340 -2.7498
H -1.3120 -2.2611 -3.5057
H -2.4557 -0.9708 -3.9008
H -0.7144 -0.1430 -2.3213
H -2.3027 -0.1159 -1.5519
H -2.2028 -0.8005 1.4413
H -0.4189 0.4874 2.5021
H -0.4667 3.3574 2.1571
H -0.9004 2.3958 3.5972
H -2.0813 3.5098 2.8710
H 1.1114 1.5835 1.0064
H 3.0054 -1.2143 1.3017
H 3.1642 0.5327 1.0054
H 4.1886 -0.6174 0.1344
H 1.7114 1.0205 -2.5800
H 3.3985 0.6633 -2.1939
H 2.4678 1.7653 -1.1617

### CCO[C@]1(C(F)(F)F)N[C@H](OC)[C@@H](Br)N1P(C)C, C9H17BrF3N2O2P

Vibrational wavenumbers, cm⁻¹: 33, 40, 49, 52, 71, 88, 97, 102, 116, 138, 141, 173, 182, 207, 212, 215, 232, 241, 259, 260, 296, 299, 318, 332, 350, 411, 426, 501, 533, 558, 571, 607, 631, 690, 695, 720, 733, 762, 828, 830, 863, 878, 910, 921, 956, 972, 1008, 1015, 1038, 1076, 1084, 1130, 1140, 1163, 1173, 1180, 1184, 1193, 1214, 1228, 1251, 1258, 1316, 1319, 1324, 1333, 1348, 1365, 1402, 1405, 1435, 1460, 1461, 1469, 1472, 1476, 1486, 1492, 1496, 1509, 1521, 1530, 3012, 3028, 3030, 3042, 3048, 3071, 3089, 3091, 3111, 3114, 3130, 3134, 3135, 3135, 3153, 3171, 3564
Zero-point energy: 715 kJ/mol
Entropy at 298.15 K (vibrations below 60 cm^-1 counted as 60): 635.4 J/(mol K)
Rotational constants (GHz): 0.367, 0.255, 0.248

35
C9H17BrF3N2O2P
C 2.5406 2.4174 -0.0959
C 2.2895 1.1026 -0.7911
O 1.3420 0.3868 0.0067
C 0.6157 -0.6339 -0.6076
C 1.5592 -1.7754 -1.0645
F 0.8691 -2.8667 -1.3888
F 2.4312 -2.0972 -0.1208
F 2.2516 -1.4133 -2.1576
N -0.1609 -0.1802 -1.7397
C -1.5191 0.0295 -1.2664
O -1.6971 1.3048 -0.7191
C -1.5342 2.3384 -1.6730
C -1.6530 -0.9434 -0.1036
Br -2.4709 -2.6420 -0.8063
N -0.3397 -1.1044 0.3753
P 0.1054 -1.2441 2.0466
C -0.6812 0.2452 2.7693
C -1.1136 -2.5047 2.5671
H 3.2800 2.9959 -0.6479
H 1.6197 2.9942 -0.0306
H 2.9155 2.2482 0.9117
H 1.8766 1.2530 -1.7891
H 3.2108 0.5242 -0.8763
H -0.1400 -0.8348 -2.5094
H -2.2238 -0.1519 -2.0793
H -0.5189 2.3489 -2.0694
H -2.2404 2.2174 -2.4994
H -1.7394 3.2712 -1.1578
H -2.3612 -0.6256 0.6507
H -0.1649 1.1272 2.3948
H -0.5598 0.2020 3.8526
H -1.7444 0.3285 2.5412
H -1.0182 -2.6220 3.6472
H -0.8808 -3.4572 2.0949
H -2.1455 -2.2387 2.3356

### CSc1cc(CCC[C@H](C)c2ccccc2)ccc1[P@](C)CN, C20H28NPS

Vibrational wavenumbers, cm⁻¹: 10, 17, 26, 38, 44, 55, 66, 77, 90, 117, 123, 134, 156, 172, 185, 208, 220, 233, 242, 246, 260, 262, 276, 287, 299, 325, 337, 381, 403, 411, 435, 449, 458, 469, 498, 560, 562, 596, 627, 640, 675, 699, 712, 724, 727, 733, 752, 776, 788, 800, 836, 858, 860, 871, 887, 889, 908, 911, 926, 932, 976, 978, 979, 987, 997, 1004, 1011, 1016, 1035, 1052, 1058, 1080, 1092, 1104, 1111, 1116, 1137, 1143, 1164, 1172, 1181, 1199, 1202, 1230, 1240, 1282, 1284, 1295, 1302, 1315, 1320, 1336, 1349, 1350, 1361, 1381, 1382, 1392, 1398, 1412, 1419, 1466, 1472, 1478, 1480, 1485, 1487, 1489, 1491, 1497, 1500, 1503, 1504, 1533, 1588, 1631, 1635, 1652, 1661, 3020, 3023, 3030, 3032, 3037, 3038, 3041, 3043, 3062, 3075, 3087, 3106, 3110, 3110, 3116, 3123, 3140, 3144, 3162, 3165, 3170, 3171, 3184, 3193, 3199, 3206, 3499, 3587
Zero-point energy: 1146 kJ/mol
Entropy at 298.15 K (vibrations below 60 cm^-1 counted as 60): 708.4 J/(mol K)
Rotational constants (GHz): 0.464, 0.091, 0.089

51
C20H28NPS
C 2.2965 -0.0112 4.2582
S 1.7470 -1.1362 2.9545
C 1.7326 -0.0074 1.5811
C 0.5140 0.5502 1.1973
C 0.4243 1.4420 0.1309
C -0.9010 2.0022 -0.3084
C -1.3334 1.4870 -1.6862
C -1.4072 -0.0327 -1.7895
C -2.3918 -0.6986 -0.8223
C -2.3801 -2.2127 -1.0257
C -3.7858 -0.1318 -0.9548
C -4.4797 -0.2013 -2.1655
C -5.7579 0.3295 -2.2869
C -6.3689 0.9423 -1.1965
C -5.6923 1.0141 0.0145
C -4.4118 0.4797 0.1296
C 1.6004 1.7719 -0.5406
C 2.8184 1.2126 -0.1727
C 2.9135 0.3020 0.8847
P 4.4867 -0.4637 1.4292
C 5.6798 0.2695 0.2369
C 4.2997 -2.1333 0.6219
N 5.4409 -3.0215 0.8011
H 3.2950 0.3579 4.0354
H 2.3204 -0.5904 5.1789
H 1.5956 0.8126 4.3653
H -0.3752 0.2799 1.7531
H -0.8431 3.0919 -0.3460
H -1.6612 1.7559 0.4346
H -0.6296 1.8538 -2.4370
H -2.3065 1.9191 -1.9294
H -1.6852 -0.3025 -2.8123
H -0.4164 -0.4611 -1.6159
H -2.0579 -0.4993 0.1993
H -1.3756 -2.6084 -0.8744
H -2.6938 -2.4677 -2.0387
H -3.0552 -2.7090 -0.3297
H -4.0172 -0.6728 -3.0233
H -6.2779 0.2668 -3.2328
H -7.3615 1.3586 -1.2921
H -6.1571 1.4858 0.8690
H -3.8901 0.5375 1.0772
H 1.5665 2.4721 -1.3665
H 3.7043 1.4946 -0.7236
H 5.7900 1.3372 0.4224
H 5.3979 0.1104 -0.8051
H 6.6523 -0.1907 0.4113
H 4.1206 -1.9961 -0.4464
H 3.4150 -2.6036 1.0480
H 6.2786 -2.6195 0.4018
H 5.6234 -3.1654 1.7860